## Vibrations, computed (isolated molecules, harmonic)

### COC(F)(F)[C@H]1C[C@H](N(C)C)CCC[C@H](N(C(C)=O)C(C)=O)C1, C16H28F2N2O3

Vibrational wavenumbers, cm⁻¹: 27, 38, 44, 48, 69, 79, 86, 101, 107, 123, 147, 165, 170, 195, 201, 231, 236, 240, 244, 253, 257, 289, 306, 317, 338, 341, 380, 396, 404, 412, 434, 438, 453, 464, 483, 504, 528, 560, 567, 578, 590, 621, 631, 656, 704, 753, 770, 791, 833, 866, 871, 895, 936, 961, 964, 985, 1004, 1030, 1043, 1054, 1064, 1066, 1069, 1070, 1087, 1100, 1103, 1115, 1126, 1128, 1145, 1155, 1167, 1177, 1187, 1198, 1223, 1235, 1253, 1262, 1276, 1292, 1298, 1302, 1312, 1325, 1330, 1340, 1355, 1370, 1386, 1389, 1392, 1399, 1405, 1407, 1413, 1427, 1443, 1462, 1467, 1476, 1485, 1485, 1487, 1491, 1496, 1498, 1500, 1503, 1503, 1507, 1511, 1520, 1522, 1526, 1539, 1745, 1758, 2875, 2932, 2940, 3023, 3030, 3048, 3056, 3066, 3070, 3072, 3073, 3085, 3092, 3093, 3096, 3097, 3098, 3116, 3133, 3138, 3143, 3147, 3153, 3154, 3164, 3170, 3170, 3172
Zero-point energy: 1160 kJ/mol
Entropy at 298.15 K (vibrations below 60 cm^-1 counted as 60): 682.0 J/(mol K)
Rotational constants (GHz): 0.354, 0.198, 0.156

### COC(F)(F)[C@H]1C[C@@H](N(C)C)CCC[C@H](N(C(C)=O)C(C)=O)C1, C16H28F2N2O3

Vibrational wavenumbers, cm⁻¹: 33, 44, 51, 60, 70, 76, 88, 109, 114, 130, 132, 163, 173, 188, 198, 229, 233, 239, 243, 249, 257, 271, 282, 293, 313, 339, 367, 374, 389, 398, 418, 444, 444, 449, 487, 504, 535, 550, 566, 593, 603, 622, 629, 649, 662, 736, 777, 791, 843, 876, 890, 900, 922, 938, 974, 987, 1005, 1020, 1046, 1055, 1064, 1065, 1070, 1075, 1088, 1103, 1109, 1112, 1122, 1141, 1151, 1154, 1163, 1185, 1188, 1190, 1221, 1236, 1244, 1260, 1271, 1277, 1302, 1309, 1315, 1324, 1332, 1349, 1357, 1363, 1374, 1385, 1394, 1398, 1400, 1409, 1413, 1426, 1444, 1461, 1464, 1471, 1483, 1484, 1486, 1489, 1491, 1493, 1497, 1501, 1504, 1504, 1514, 1516, 1519, 1521, 1527, 1742, 1757, 2946, 2955, 3010, 3020, 3022, 3034, 3044, 3054, 3055, 3065, 3068, 3070, 3072, 3074, 3078, 3095, 3105, 3110, 3117, 3121, 3134, 3145, 3152, 3154, 3162, 3172, 3174, 3174
Zero-point energy: 1158 kJ/mol
Entropy at 298.15 K (vibrations below 60 cm^-1 counted as 60): 685.7 J/(mol K)
Rotational constants (GHz): 0.356, 0.196, 0.159